**Calculated geometry (gas phase, Å, at the energy minimum)**

39
C10H21FN2O3SSi
C -0.597 1.343 -0.103
H -2.900 -0.984 0.351
H 0.325 1.604 -0.622
C -0.947 -0.111 -0.373
O -1.877 -0.263 1.981
H -0.601 -2.359 1.600
C -1.481 -0.282 -1.788
H -1.398 1.975 -0.489
H 2.655 0.648 -0.519
C 1.232 -2.633 -2.329
O 1.198 3.544 1.119
N 0.111 -1.082 -0.012
O -0.128 3.347 3.225
H -2.384 0.312 -1.935
H 0.406 0.994 1.768
H -1.716 -1.326 -1.993
H 1.910 0.534 -2.117
H 0.699 -2.088 -3.109
H 1.976 -3.419 0.754
H -1.623 1.281 3.195
C 2.541 -2.553 0.405
H -1.216 -2.798 -0.019
C 2.465 -0.022 -1.359
C -0.442 1.567 1.388
H 3.466 -2.924 -0.041
H -2.082 4.042 1.503
C -1.871 -0.807 0.660
S -0.016 3.249 1.807
H 0.634 -3.508 -2.065
F -2.783 1.789 1.639
H -1.077 4.335 0.174
C -0.881 -1.975 0.620
H 2.168 -2.996 -2.757
H 3.428 -0.289 -1.798
H -0.734 0.047 -2.513
Si 1.560 -1.561 -0.829
H 2.801 -1.949 1.275
N -1.147 4.238 1.176
C -1.675 1.081 2.130

Structure: C[C@@]12C[C@@H](S(N)(=O)=O)[C@@H](F)O[C@@H]1CN2[Si](C)(C)C

39
C10H21FN2O3SSi
H 0.645 -3.298 -1.416
H -1.661 1.350 -1.449
C 0.097 -1.973 0.180
C -1.691 0.866 -0.473
C 2.051 0.676 1.744
N -0.366 0.531 0.107
H 2.733 1.360 2.251
H -0.987 -2.388 -3.094
H 0.375 3.355 -0.735
H -0.299 -2.875 0.650
S 1.543 -1.372 -2.154
H -3.008 -0.952 -0.185
C -2.025 -0.628 -0.522
H -2.342 1.429 0.201
H -0.671 1.784 3.155
H -1.915 -1.861 2.045
H -1.218 2.999 1.997
C -0.857 -0.831 0.471
O 2.582 -1.158 -1.192
C -1.379 -0.924 1.898
O -1.804 -1.091 -1.848
C 0.254 -2.284 -1.303
Si 0.623 1.629 1.032
H 1.726 -0.062 2.479
H -2.058 -0.100 2.121
H 2.605 0.160 0.959
H 1.333 0.449 -3.361
H -0.553 -0.888 2.610
F -1.812 -3.325 -1.518
C -1.088 -2.244 -2.021
C 1.210 2.920 -0.181
N 0.819 0.018 -2.606
H 0.285 3.237 2.878
H 1.071 -1.771 0.624
O 1.840 -2.069 -3.367
H 1.912 2.496 -0.900
H 0.646 0.614 -1.800
H 1.719 3.736 0.335
C -0.338 2.486 2.389

Structure: C[C@@]12C[C@H](S(N)(=O)=O)[C@@H](F)O[C@@H]1CN2[Si](C)(C)C

36
C14H22
C 1.140 -3.405 0.894
C -0.930 -4.564 1.319
H -2.463 4.174 -1.053
H 2.120 -3.090 1.230
H 1.098 3.597 1.320
H -1.872 5.449 0.016
C 0.411 -0.018 -0.775
C -0.734 2.195 -0.300
H 0.146 5.072 1.446
C 1.586 -2.224 -1.284
H 2.159 -0.782 0.210
H 1.261 1.935 -1.058
H -1.561 -5.144 1.978
H -2.341 -4.555 -0.299
H 0.679 -4.406 2.733
H -1.267 2.045 -1.244
C 0.711 -3.062 -0.390
C 0.086 3.997 1.278
H -0.896 -3.229 -1.795
H 1.075 1.465 0.619
H -2.601 3.994 0.696
C 0.585 1.435 -0.357
C 1.728 -0.781 -0.795
C -0.596 3.695 -0.051
C -0.550 -3.486 -0.802
C -1.367 -4.233 0.042
C -1.961 4.369 -0.106
H -1.367 1.762 0.482
H 2.439 -0.258 -1.439
H -0.046 -0.059 -1.769
C 0.329 -4.148 1.743
H 1.170 -2.221 -2.294
H -0.483 3.562 2.103
H 0.023 4.110 -0.854
H 2.576 -2.679 -1.350
H -0.287 -0.512 -0.094

Structure: CC(C)CCCCCc1ccccc1